Conformers of CP(C)c1cccc(/C=C/Cl)c1, computed (isolated molecules, atoms numbered as in the SMILES, hydrogens last, machine-learned potential, ±0.1 kcal/mol):

| conformer | shape | energy above the lowest (kcal/mol) |
| --- | --- | --- |
| 1 | C1-P2-C4-C5 50°; C7-C8-C9-C10 166° | 0.00 |
| 2 | C1-P2-C4-C5 51°; C7-C8-C9-C10 14° | 0.12 |
| 3 | C1-P2-C4-C5 107°; C7-C8-C9-C10 -174° | 0.26 |
| 4 | C1-P2-C4-C5 -38°; C7-C8-C9-C10 -14° | 0.51 |